Conformers (computed, isolated molecules, atoms numbered as in the SMILES, hydrogens last, ±0.4 kJ/mol):

**OB(O)C[C@H](F)c1ccccc1**

conformer,shape,ΔE (kJ/mol)
1,H13-O1-B2-O3 -2°; O1-B2-O3-H14 179°; O1-B2-C4-C5 145°; B2-C4-C5-F6 -178°; C4-C5-C7-C8 -113°,0.00
2,H13-O1-B2-O3 -179°; O1-B2-O3-H14 0°; O1-B2-C4-C5 -143°; B2-C4-C5-F6 -171°; C4-C5-C7-C8 79°,1.52
3,H13-O1-B2-O3 0°; O1-B2-O3-H14 -177°; O1-B2-C4-C5 -120°; B2-C4-C5-F6 -175°; C4-C5-C7-C8 78°,8.34

**OC[C@H](F)Cc1cccs1**

conformer,shape,ΔE (kJ/mol)
1,H11-O1-C2-C3 -62°; O1-C2-C3-F4 63°; C2-C3-C5-C6 -66°; C3-C5-C6-C7 94°,0.00
2,H11-O1-C2-C3 56°; O1-C2-C3-F4 -60°; C2-C3-C5-C6 -68°; C3-C5-C6-C7 -73°,3.53
3,H11-O1-C2-C3 60°; O1-C2-C3-F4 -62°; C2-C3-C5-C6 53°; C3-C5-C6-C7 71°,4.66
4,H11-O1-C2-C3 55°; O1-C2-C3-F4 -59°; C2-C3-C5-C6 -176°; C3-C5-C6-C7 -81°,5.08
5,H11-O1-C2-C3 180°; O1-C2-C3-F4 -177°; C2-C3-C5-C6 52°; C3-C5-C6-C7 -105°,7.92

**OC[C@H](F)c1ccc(C(F)(F)F)cc1**

conformer,shape,ΔE (kJ/mol)
1,H15-O1-C2-C3 60°; O1-C2-C3-F4 -61°; C2-C3-C5-C6 -80°; C7-C8-C9-F10 33°,0.00
2,H15-O1-C2-C3 -61°; O1-C2-C3-F4 63°; C2-C3-C5-C6 -74°; C7-C8-C9-F10 -82°,4.76
3,H15-O1-C2-C3 -173°; O1-C2-C3-F4 -171°; C2-C3-C5-C6 96°; C7-C8-C9-F10 -84°,8.69
4,H15-O1-C2-C3 167°; O1-C2-C3-F4 -69°; C2-C3-C5-C6 -82°; C7-C8-C9-F10 32°,9.38
5,H15-O1-C2-C3 -68°; O1-C2-C3-F4 -61°; C2-C3-C5-C6 -79°; C7-C8-C9-F10 -87°,11.21

**OCC[C@H](F)CB(O)O**

conformer,shape,ΔE (kJ/mol)
1,H10-O1-C2-C3 -68°; O1-C2-C3-C4 -176°; C2-C3-C4-F5 -61°; C3-C4-C6-B7 174°; C4-C6-B7-O8 -29°,0.00
2,H10-O1-C2-C3 -69°; O1-C2-C3-C4 -176°; C2-C3-C4-F5 -61°; C3-C4-C6-B7 64°; C4-C6-B7-O8 33°,0.38
3,H10-O1-C2-C3 -68°; O1-C2-C3-C4 -65°; C2-C3-C4-F5 -67°; C3-C4-C6-B7 -73°; C4-C6-B7-O8 -107°,9.43
4,H10-O1-C2-C3 -60°; O1-C2-C3-C4 178°; C2-C3-C4-F5 -172°; C3-C4-C6-B7 174°; C4-C6-B7-O8 -25°,15.39